Geometry and vibrations (computed, gas phase, Å, at the energy minimum):

**CS/C=C/C=C/C=C\C(=O)O, C8H10O2S**

Vibrational wavenumbers, cm⁻¹: 26, 41, 54, 82, 110, 135, 164, 222, 228, 257, 294, 331, 417, 444, 493, 576, 608, 721, 736, 746, 803, 835, 855, 899, 900, 947, 977, 993, 1000, 1034, 1120, 1159, 1180, 1214, 1255, 1303, 1317, 1325, 1338, 1361, 1464, 1478, 1492, 1599, 1651, 1665, 1785, 3051, 3134, 3142, 3147, 3148, 3155, 3163, 3212, 3213, 3776
Zero-point energy: 102.6 kcal/mol
Entropy at 298.15 K (vibrations below 60 cm^-1 counted as 60): 472.6 J/(mol K)
Rotational constants (GHz): 4.250, 0.231, 0.220

21
C8H10O2S
C 0.5171 2.3602 -4.6115
S -0.6414 1.2217 -3.8322
C 0.2375 0.8542 -2.3780
C -0.3368 0.3549 -1.2675
C 0.4283 -0.0293 -0.1102
C -0.1163 -0.5389 1.0174
C 0.7102 -0.9055 2.1391
C 0.3170 -1.4268 3.3196
C -1.0766 -1.7190 3.6809
O -2.0638 -1.5544 3.0039
O -1.1498 -2.2259 4.9339
H 1.4860 1.8849 -4.7447
H 0.1060 2.6052 -5.5872
H 0.6201 3.2699 -4.0264
H 1.3120 0.9980 -2.4219
H -1.4124 0.2253 -1.2270
H 1.5051 0.1050 -0.1627
H -1.1840 -0.6847 1.0947
H 1.7751 -0.7422 2.0106
H 1.0530 -1.6579 4.0747
H -2.0864 -2.3945 5.0945

**CS/C=C/C=C\C=C\C(=O)O, C8H10O2S**

Vibrational wavenumbers, cm⁻¹: 27, 40, 50, 109, 126, 132, 158, 188, 194, 241, 308, 334, 410, 455, 480, 603, 652, 658, 730, 740, 787, 840, 866, 885, 946, 960, 977, 993, 997, 1022, 1048, 1143, 1186, 1235, 1264, 1281, 1306, 1341, 1361, 1383, 1450, 1478, 1491, 1596, 1649, 1675, 1792, 3052, 3143, 3146, 3151, 3155, 3173, 3174, 3188, 3200, 3778
Zero-point energy: 102.6 kcal/mol
Entropy at 298.15 K (vibrations below 60 cm^-1 counted as 60): 473.4 J/(mol K)
Rotational constants (GHz): 2.734, 0.252, 0.232

21
C8H10O2S
C -3.2563 2.5556 -2.8733
S -1.7445 1.5766 -2.8377
C -1.3873 1.6430 -1.1378
C -0.5802 0.7656 -0.5125
C -0.2364 0.9179 0.8805
C 0.5745 0.1106 1.6035
C 1.2511 -1.0583 1.0984
C 2.0471 -1.8334 1.8542
C 2.7004 -3.0136 1.2697
O 2.6097 -3.3842 0.1250
O 3.4443 -3.6720 2.1865
H -3.0790 3.5461 -2.4612
H -4.0543 2.0571 -2.3299
H -3.5396 2.6538 -3.9177
H -1.8125 2.4803 -0.5940
H -0.1760 -0.0692 -1.0709
H -0.6801 1.7682 1.3862
H 0.7374 0.3510 2.6468
H 1.1233 -1.3440 0.0616
H 2.2306 -1.6239 2.8985
H 3.8278 -4.4272 1.7241

**CS/C=C/C=C\C=C/C(N)=O, C8H11NOS**

Vibrational wavenumbers, cm⁻¹: 22, 28, 37, 65, 83, 132, 143, 152, 169, 206, 313, 316, 333, 398, 446, 502, 569, 612, 704, 739, 764, 796, 822, 853, 855, 871, 949, 978, 994, 996, 1026, 1029, 1085, 1162, 1229, 1260, 1285, 1310, 1331, 1361, 1402, 1478, 1486, 1491, 1590, 1624, 1648, 1662, 1747, 3051, 3142, 3147, 3151, 3154, 3156, 3172, 3182, 3230, 3616, 3758
Zero-point energy: 109.8 kcal/mol
Entropy at 298.15 K (vibrations below 60 cm^-1 counted as 60): 490.1 J/(mol K)
Rotational constants (GHz): 4.715, 0.238, 0.227

22
C8H11NOS
C -2.7609 3.4208 -3.1044
S -2.9768 2.2243 -1.7752
C -1.4216 1.4450 -1.8250
C -0.9089 0.7424 -0.7979
C 0.3484 0.0412 -0.9120
C 0.9577 -0.7093 0.0366
C 0.4093 -0.9500 1.3519
C 0.9697 -1.6711 2.3442
C 2.2798 -2.3618 2.2801
N 2.5960 -3.0441 3.4185
O 3.0390 -2.3375 1.3258
H -2.5240 2.9143 -4.0372
H -1.9846 4.1397 -2.8574
H -3.7091 3.9400 -3.2158
H -0.8872 1.5075 -2.7672
H -1.4577 0.7073 0.1348
H 0.8530 0.1411 -1.8667
H 1.9100 -1.1650 -0.1840
H -0.5566 -0.5118 1.5716
H 0.4247 -1.7605 3.2757
H 3.4472 -3.5742 3.4245
H 1.9528 -3.1382 4.1791

**CS/C=C/C=C/C=C/CC(=O)O, C9H12O2S**

Vibrational wavenumbers, cm⁻¹: 24, 28, 46, 55, 65, 114, 150, 162, 187, 211, 225, 294, 311, 372, 382, 442, 514, 540, 569, 638, 666, 739, 780, 820, 853, 884, 898, 936, 953, 973, 980, 998, 1020, 1102, 1148, 1162, 1173, 1202, 1231, 1278, 1302, 1310, 1323, 1330, 1358, 1361, 1420, 1458, 1478, 1492, 1612, 1665, 1702, 1821, 3029, 3049, 3104, 3136, 3138, 3140, 3143, 3151, 3153, 3157, 3172, 3770
Zero-point energy: 119.9 kcal/mol
Entropy at 298.15 K (vibrations below 60 cm^-1 counted as 60): 507.1 J/(mol K)
Rotational constants (GHz): 4.155, 0.155, 0.154

24
C9H12O2S
C 1.6488 -4.7192 3.3990
S 2.6409 -3.4920 2.5295
C 1.4011 -2.7475 1.5575
C 1.4647 -1.4758 1.1247
C 0.4889 -0.9033 0.2282
C 0.5345 0.3685 -0.2168
C -0.4523 0.9373 -1.1081
C -0.4153 2.2002 -1.5552
C -1.4342 2.7708 -2.4843
C -1.9992 4.0793 -1.9951
O -1.5425 4.7636 -1.1195
O -3.1019 4.4272 -2.6917
H 1.1250 -5.3559 2.6893
H 2.3384 -5.3291 3.9767
H 0.9396 -4.2429 4.0706
H 0.5833 -3.3920 1.2517
H 2.2812 -0.8408 1.4508
H -0.3253 -1.5452 -0.0942
H 1.3474 1.0125 0.1024
H -1.2640 0.2867 -1.4206
H 0.3808 2.8618 -1.2356
H -0.9984 2.9803 -3.4664
H -2.2557 2.0763 -2.6553
H -3.3858 5.2793 -2.3376

**CS/C=C/C=C/C=C\CC(=O)O, C9H12O2S**

Vibrational wavenumbers, cm⁻¹: 12, 26, 38, 52, 70, 101, 131, 164, 181, 222, 230, 288, 305, 401, 437, 459, 518, 523, 601, 649, 678, 735, 741, 802, 853, 880, 908, 936, 957, 976, 986, 999, 1015, 1024, 1140, 1158, 1174, 1214, 1229, 1266, 1296, 1308, 1318, 1336, 1360, 1399, 1449, 1454, 1478, 1492, 1608, 1659, 1688, 1822, 3029, 3050, 3106, 3140, 3140, 3146, 3153, 3154, 3155, 3162, 3195, 3771
Zero-point energy: 120.0 kcal/mol
Entropy at 298.15 K (vibrations below 60 cm^-1 counted as 60): 507.7 J/(mol K)
Rotational constants (GHz): 2.943, 0.173, 0.166

24
C9H12O2S
C 3.9648 -2.8991 -3.2616
S 3.5505 -1.1923 -2.8614
C 2.4909 -1.4558 -1.5045
C 1.5704 -0.5622 -1.1008
C 0.7639 -0.7478 0.0806
C -0.1547 0.1422 0.5115
C -0.9608 -0.0698 1.6941
C -1.8828 0.7718 2.1889
C -2.2370 2.1017 1.6041
C -3.6799 2.4683 1.8296
O -4.4575 1.8962 2.5454
O -4.0150 3.5717 1.1278
H 4.4131 -3.3938 -2.4030
H 3.0866 -3.4455 -3.5947
H 4.6929 -2.8629 -4.0676
H 2.6489 -2.3727 -0.9463
H 1.4194 0.3453 -1.6755
H 0.9138 -1.6634 0.6444
H -0.2875 1.0577 -0.0539
H -0.7926 -1.0013 2.2225
H -2.4228 0.4938 3.0836
H -1.6468 2.9027 2.0608
H -2.0391 2.1599 0.5351
H -4.9386 3.7551 1.3411

**CS/C=C/C=C/C=C/CCO, C9H14OS**

Vibrational wavenumbers, cm⁻¹: 25, 39, 60, 65, 104, 141, 142, 163, 196, 210, 246, 276, 281, 338, 382, 399, 489, 540, 548, 738, 788, 836, 846, 854, 890, 918, 938, 974, 981, 997, 1022, 1067, 1093, 1108, 1160, 1161, 1188, 1228, 1254, 1274, 1306, 1312, 1321, 1328, 1352, 1359, 1389, 1450, 1475, 1477, 1492, 1528, 1612, 1665, 1696, 3008, 3031, 3048, 3054, 3088, 3133, 3138, 3140, 3142, 3147, 3152, 3156, 3162, 3862
Zero-point energy: 131.5 kcal/mol
Entropy at 298.15 K (vibrations below 60 cm^-1 counted as 60): 497.5 J/(mol K)
Rotational constants (GHz): 5.009, 0.186, 0.182

25
C9H14OS
C 0.3795 2.9932 5.4599
S 0.4264 1.2601 4.9687
C -0.0065 1.4177 3.2869
C 0.4283 0.5735 2.3347
C -0.0260 0.6249 0.9654
C 0.3916 -0.2278 0.0081
C -0.0579 -0.1820 -1.3660
C 0.3520 -1.0407 -2.3116
C -0.1178 -1.0159 -3.7298
C -0.8228 -2.2993 -4.1292
O 0.1228 -3.3572 -4.0361
H -0.5936 3.4251 5.2363
H 1.1633 3.5599 4.9645
H 0.5386 3.0210 6.5348
H -0.7177 2.2014 3.0465
H 1.1488 -0.1944 2.5948
H -0.7433 1.3981 0.7075
H 1.1042 -1.0042 0.2681
H -0.7671 0.5985 -1.6270
H 1.0561 -1.8221 -2.0478
H 0.7323 -0.8812 -4.4031
H -0.7989 -0.1773 -3.8838
H -1.6694 -2.4786 -3.4609
H -1.1997 -2.2103 -5.1518
H -0.3229 -4.1826 -4.2292